## Reaction enthalpies from bond strengths, computed (isolated molecules, 298.15 K, bond dissociation enthalpies in kcal/mol, machine-learned potential, ±0.5 kcal/mol)

Nc1ccnc(O)n1 + ammonia (N) → hydroxylamine (NO) + Nc1ccncn1
Broken: O-C in Nc1ccnc(O)n1 118.2, N-H in ammonia (N) 107.2
Formed: O-N in hydroxylamine (NO) 63.6, C-H in Nc1ccncn1 108.3
ΔH = 225.4 - 171.9 = 53.5 kcal/mol